Calculated bond lengths and angles (gas phase, atoms numbered as in the SMILES, hydrogens last)

O=C(O)C[C@H]1CC[C@@H](c2ccc([N+](=O)[O-])cc2)C1:

bond: length (Å)
- O1=C2: 1.203
- C2-O3: 1.349
- C2-C4: 1.504
- C4-C5: 1.515
- C5-C6: 1.528
- C6-C7: 1.535
- C7-C8: 1.557
- C8-C9: 1.504
- C9:C10: 1.394
- C10:C11: 1.390
- C11:C12: 1.384
- C12-N13: 1.466
- N13=O14: 1.222
- N13-O15: 1.223
- C12:C16: 1.388
- C16:C17: 1.385
- C8-C18: 1.541
- C18-C5: 1.526
- C17:C9: 1.399

angle: value (degrees)
- O1-C2-O3: 122.5
- O1-C2-C4: 126.1
- O3-C2-C4: 111.4
- C2-C4-C5: 113.4
- C4-C5-C6: 113.4
- C4-C5-C18: 114.6
- C6-C5-C18: 101.9
- C5-C6-C7: 104.3
- C6-C7-C8: 106.0
- C7-C8-C9: 114.6
- C7-C8-C18: 104.7
- C9-C8-C18: 112.9
- C8-C9-C10: 120.9
- C8-C9-C17: 120.6

C[Si](C)(C)[C@H]1C[C@H]1c1cccs1:

bond: length (Å)
- C1-Si2: 1.871
- Si2-C3: 1.868
- Si2-C4: 1.868
- Si2-C5: 1.866
- C5-C6: 1.515
- C6-C7: 1.497
- C7-C8: 1.479
- C8:C9: 1.368
- C9:C10: 1.423
- C10:C11: 1.365
- C11:S12: 1.713
- C7-C5: 1.521
- S12:C8: 1.724

angle: value (degrees)
- C1-Si2-C3: 108.9
- C1-Si2-C4: 109.1
- C1-Si2-C5: 106.4
- C3-Si2-C4: 110.0
- C3-Si2-C5: 112.7
- C4-Si2-C5: 109.6
- Si2-C5-C6: 122.0
- Si2-C5-C7: 126.6
- C6-C5-C7: 59.1
- C5-C6-C7: 60.7
- C6-C7-C8: 119.6
- C6-C7-C5: 60.3
- C8-C7-C5: 121.6
- C7-C8-C9: 128.7

C[Si](C)(C)[C@H]1C[C@@H]1c1cccs1:

bond: length (Å)
- C1-Si2: 1.870
- Si2-C3: 1.868
- Si2-C4: 1.868
- Si2-C5: 1.858
- C5-C6: 1.514
- C6-C7: 1.496
- C7-C8: 1.478
- C8:C9: 1.368
- C9:C10: 1.424
- C10:C11: 1.364
- C11:S12: 1.713
- C7-C5: 1.521
- S12:C8: 1.724

angle: value (degrees)
- C1-Si2-C3: 109.5
- C1-Si2-C4: 109.7
- C1-Si2-C5: 109.3
- C3-Si2-C4: 109.9
- C3-Si2-C5: 110.0
- C4-Si2-C5: 108.5
- Si2-C5-C6: 122.7
- Si2-C5-C7: 119.9
- C6-C5-C7: 59.1
- C5-C6-C7: 60.7
- C6-C7-C8: 119.8
- C6-C7-C5: 60.2
- C8-C7-C5: 119.6
- C7-C8-C9: 129.1

NNc1cnc(/N=C/c2nncs2)c(NC(=O)[C@H]2CCCCS2)n1:

bond: length (Å)
- N1-N2: 1.407
- N2-C3: 1.375
- C3:C4: 1.410
- C4:N5: 1.315
- N5:C6: 1.341
- C6-N7: 1.401
- N7=C8: 1.277
- C8-C9: 1.454
- C9:N10: 1.306
- N10:N11: 1.365
- N11:C12: 1.303
- C12:S13: 1.713
- C6:C14: 1.395
- C14-N15: 1.395
- N15-C16: 1.372
- C16=O17: 1.212
- C16-C18: 1.534
- C18-C19: 1.530
- C19-C20: 1.524
- C20-C21: 1.524
- C21-C22: 1.520
- C22-S23: 1.813
- C14:N24: 1.336
- N24:C3: 1.325
- S13:C9: 1.723
- S23-C18: 1.813

angle: value (degrees)
- N1-N2-C3: 120.3
- N2-C3-C4: 120.4
- N2-C3-N24: 118.6
- C4-C3-N24: 121.0
- C3-C4-N5: 121.1
- C4-N5-C6: 118.5
- N5-C6-N7: 120.2
- N5-C6-C14: 119.7
- N7-C6-C14: 120.0
- C6-N7-C8: 117.5
- N7-C8-C9: 119.9
- C8-C9-N10: 122.3
- C8-C9-S13: 123.4
- N10-C9-S13: 114.3

C=CCCC(=O)O[C@H](C=C)c1ccco1:

bond: length (Å)
- C1=C2: 1.332
- C2-C3: 1.498
- C3-C4: 1.525
- C4-C5: 1.506
- C5=O6: 1.205
- C5-O7: 1.346
- O7-C8: 1.454
- C8-C9: 1.494
- C9=C10: 1.330
- C8-C11: 1.486
- C11:C12: 1.357
- C12:C13: 1.431
- C13:C14: 1.355
- C14:O15: 1.358
- O15:C11: 1.364

angle: value (degrees)
- C1-C2-C3: 123.8
- C2-C3-C4: 112.7
- C3-C4-C5: 112.9
- C4-C5-O6: 125.4
- C4-C5-O7: 110.7
- O6-C5-O7: 123.8
- C5-O7-C8: 115.3
- O7-C8-C9: 106.6
- O7-C8-C11: 109.4
- C9-C8-C11: 113.3
- C8-C9-C10: 122.4
- C8-C11-C12: 132.4
- C8-C11-O15: 117.2
- C12-C11-O15: 110.3